# Enthalpies of isomers, computed (isolated molecules, 298.15 K)

## C5H8F2O2 (±0.8 kJ/mol)

isomer: ΔH relative to the lowest isomer listed (kJ/mol)
- CO/C=C\[C@@H](O)C(F)F: 6.7
- CO/C=C/[C@@H](O)C(F)F: 0.0

## C13H14O2 (±1 kJ/mol)

- C=CC/C=C/C(=O)COc1ccccc1: 0.0
- C=CC/C=C\C(=O)COc1ccccc1: 8.2

## C11H16N2O3S (±3 kJ/mol)

- CN(C)CNC(=O)c1cccc(S(C)(=O)=O)c1: 67.8
- CN(C)CC(=O)Nc1cccc(S(C)(=O)=O)c1: 61.7
- Cc1ccc([C@@H](N)C(=O)NCS(C)(=O)=O)cc1: 0.0
- O=S(=O)(N[C@@H]1CCCCCO1)c1ccccn1: 112.8

## C10H14O3 (±2 kJ/mol)

- C=CC/C(O)=C/C(=O)CCC(C)=O: 0.0
- CC(=O)CC[C@@H](CO)c1ccco1: 16.4

## C7H15Cl2N3S (±1 kJ/mol)

- CN(C)[C@@H]1C(Cl)(Cl)CC[C@]1(S)NN: 0.0
- CN(C)[C@@H]1C(Cl)(Cl)CC[C@@]1(S)NN: 3.0

## C7H7F2N7O4S (±1.3 kJ/mol)

- O/N=C\n1nnnc1O[C@@](O)(COc1nncs1)C(F)F: 0.0
- O/N=C/n1nnnc1O[C@@](O)(COc1nncs1)C(F)F: 8.5